Interaction energies, computed (gas phase, molecules kept rigid in the shapes that they have in contact, zero with the same shapes far apart, ±0.4 kJ/mol)

**O=C(S)CBr and CC=O, Br···C**

| distance (Å) | energy (kJ/mol) |
| --- | --- |
| 3.21 | -20.3 |
| 3.41 | -28.6 |
| 3.61 | -30.6 |
| 3.81 | -29.3 |
| 4.01 | -26.5 |
| 4.31 | -21.6 |
| 4.61 | -16.9 |
| 5.11 | -11.0 |
| 5.61 | -7.2 |
| 6.61 | -3.3 |
| 7.61 | -1.7 |
| 9.61 | -0.7 |

**C#CCCN and CC(C)=O, C···O**

| distance (Å) | energy (kJ/mol) |
| --- | --- |
| 2.82 | -13.8 |
| 3.02 | -24.0 |
| 3.22 | -26.4 |
| 3.42 | -25.0 |
| 3.62 | -22.2 |
| 3.92 | -17.5 |
| 4.22 | -13.4 |
| 4.72 | -8.5 |
| 5.22 | -5.5 |
| 6.22 | -2.6 |
| 7.22 | -1.4 |
| 9.22 | -0.5 |

**C=NCC(=O)O and N, H···N**

| distance (Å) | energy (kJ/mol) |
| --- | --- |
| 1.36 | -16.6 |
| 1.56 | -45.8 |
| 1.76 | -52.1 |
| 1.96 | -48.7 |
| 2.16 | -42.0 |
| 2.46 | -31.3 |
| 2.76 | -22.6 |
| 3.26 | -13.0 |
| 3.76 | -7.6 |
| 4.76 | -3.0 |
| 5.76 | -1.2 |
| 7.76 | -0.3 |